# Computed conformers (gas phase, atoms numbered as in the SMILES, hydrogens last, from a machine-learned potential, ±0.4 kJ/mol)

## CC(=O)Oc1cc(CN)on1

conformer: shape | energy above the lowest (kJ/mol)
1: C1-C2-O4-C5 -179°; C2-O4-C5-C6 35°; C6-C7-C8-N9 -113°; C7-C8-N9-H18 57° | 0.00
2: C1-C2-O4-C5 -179°; C2-O4-C5-C6 -34°; C6-C7-C8-N9 -112°; C7-C8-N9-H18 57° | 0.41
3: C1-C2-O4-C5 180°; C2-O4-C5-C6 -42°; C6-C7-C8-N9 15°; C7-C8-N9-H18 71° | 2.13
4: C1-C2-O4-C5 180°; C2-O4-C5-C6 35°; C6-C7-C8-N9 18°; C7-C8-N9-H18 72° | 2.85
5: C1-C2-O4-C5 -179°; C2-O4-C5-C6 -8°; C6-C7-C8-N9 -103°; C7-C8-N9-H18 66° | 8.45

19
CC(=O)Oc1cc(CN)on1 conformer 1, 0.00 kJ/mol
C -1.07 -0.40 -3.87
C -0.37 -0.35 -2.55
O 0.80 -0.52 -2.35
O -1.28 -0.08 -1.56
C -0.84 0.02 -0.27
C 0.38 0.53 0.25
C 0.19 0.45 1.59
C 1.04 0.75 2.77
N 1.42 -0.41 3.57
O -1.04 -0.06 1.85
N -1.69 -0.33 0.65
H -0.36 -0.67 -4.64
H -1.88 -1.12 -3.83
H -1.50 0.58 -4.08
H 1.25 0.86 -0.29
H 1.94 1.25 2.42
H 0.52 1.45 3.42
H 1.91 -1.08 2.99
H 0.60 -0.87 3.92

19
CC(=O)Oc1cc(CN)on1 conformer 2, 0.41 kJ/mol
C -0.88 3.95 0.19
C -0.31 2.63 -0.23
O 0.16 2.35 -1.29
O -0.42 1.75 0.81
C 0.05 0.48 0.66
C 0.08 -0.36 -0.49
C 0.58 -1.52 0.01
C 0.86 -2.86 -0.59
N 0.01 -3.94 -0.09
O 0.84 -1.39 1.32
N 0.50 -0.11 1.74
H -1.94 3.84 0.41
H -0.74 4.67 -0.61
H -0.38 4.29 1.09
H -0.21 -0.13 -1.49
H 0.73 -2.78 -1.67
H 1.90 -3.13 -0.40
H -0.96 -3.71 -0.25
H 0.13 -4.04 0.90

19
CC(=O)Oc1cc(CN)on1 conformer 3, 2.13 kJ/mol
C -2.12 3.00 1.57
C -1.27 1.80 1.30
O -0.41 1.36 1.99
O -1.64 1.26 0.09
C -0.97 0.15 -0.35
C 0.42 -0.14 -0.31
C 0.48 -1.32 -0.99
C 1.60 -2.22 -1.34
N 2.78 -1.88 -0.55
O -0.75 -1.69 -1.39
N -1.68 -0.74 -0.98
H -3.16 2.71 1.62
H -1.81 3.45 2.52
H -2.01 3.72 0.76
H 1.22 0.40 0.15
H 1.84 -2.08 -2.40
H 1.26 -3.26 -1.23
H 2.64 -2.13 0.42
H 3.58 -2.39 -0.89

19
CC(=O)Oc1cc(CN)on1 conformer 4, 2.85 kJ/mol
C 2.48 -0.44 -3.13
C 1.58 0.07 -2.05
O 0.91 1.07 -2.08
O 1.62 -0.78 -0.98
C 0.87 -0.50 0.12
C -0.41 0.10 0.24
C -0.65 0.01 1.57
C -1.79 0.45 2.42
N -2.96 0.68 1.59
O 0.38 -0.59 2.19
N 1.36 -0.92 1.26
H 2.22 -1.47 -3.37
H 2.38 0.20 -4.00
H 3.50 -0.43 -2.77
H -1.02 0.54 -0.52
H -1.52 1.38 2.91
H -1.92 -0.30 3.21
H -3.34 -0.20 1.25
H -3.69 1.12 2.13

## CC(=O)Oc1cc(CO)no1

1: C1-C2-O4-C5 -180°; C2-O4-C5-C6 0°; C6-C7-C8-O9 -177°; C7-C8-O9-H18 -9°; hydrogen bond O9-H···N10 2.11 Å | 0.00
2: C1-C2-O4-C5 -176°; C2-O4-C5-C6 -103°; C6-C7-C8-O9 -61°; C7-C8-O9-H18 -64° | 4.82
3: C1-C2-O4-C5 -176°; C2-O4-C5-C6 -100°; C6-C7-C8-O9 180°; C7-C8-O9-H18 0°; hydrogen bond O9-H···N10 2.10 Å | 6.31
4: C1-C2-O4-C5 180°; C2-O4-C5-C6 0°; C6-C7-C8-O9 1°; C7-C8-O9-H18 -178° | 6.96
5: C1-C2-O4-C5 178°; C2-O4-C5-C6 100°; C6-C7-C8-O9 45°; C7-C8-O9-H18 -177° | 9.11

18
CC(=O)Oc1cc(CO)no1 conformer 1, 0.00 kJ/mol
C 1.16 1.58 3.33
C 0.97 0.64 2.18
O 1.42 -0.46 2.06
O 0.14 1.22 1.25
C -0.18 0.54 0.13
C 0.10 -0.67 -0.40
C -0.62 -0.63 -1.63
C -0.74 -1.69 -2.67
O -1.49 -1.28 -3.79
N -1.27 0.49 -1.79
O -0.98 1.26 -0.66
H 0.20 1.79 3.79
H 1.84 1.13 4.04
H 1.57 2.52 2.96
H 0.72 -1.45 0.00
H -1.20 -2.58 -2.22
H 0.26 -1.97 -3.01
H -1.90 -0.43 -3.58

18
CC(=O)Oc1cc(CO)no1 conformer 2, 4.82 kJ/mol
C -1.33 0.44 -3.62
C -0.45 0.02 -2.48
O 0.50 -0.70 -2.51
O -0.90 0.62 -1.31
C -0.14 0.39 -0.21
C -0.31 -0.43 0.85
C 0.82 -0.12 1.65
C 1.20 -0.69 2.98
O 0.21 -0.43 3.97
N 1.57 0.81 1.12
O 0.96 1.14 -0.09
H -2.37 0.21 -3.38
H -1.24 1.51 -3.76
H -1.02 -0.09 -4.51
H -1.10 -1.14 1.02
H 2.17 -0.29 3.27
H 1.27 -1.77 2.91
H 0.16 0.52 4.09

18
CC(=O)Oc1cc(CO)no1 conformer 3, 6.31 kJ/mol
C 2.11 -2.63 -1.89
C 1.55 -1.34 -1.40
O 1.89 -0.23 -1.69
O 0.50 -1.59 -0.52
C -0.15 -0.50 -0.06
C -0.06 0.19 1.09
C -1.08 1.18 0.94
C -1.50 2.25 1.88
O -2.55 3.05 1.38
N -1.70 1.06 -0.21
O -1.11 -0.02 -0.86
H 2.32 -3.29 -1.04
H 1.38 -3.12 -2.52
H 3.02 -2.43 -2.45
H 0.62 0.03 1.91
H -0.64 2.89 2.10
H -1.81 1.79 2.82
H -2.78 2.71 0.50

18
CC(=O)Oc1cc(CO)no1 conformer 4, 6.96 kJ/mol
C -0.59 3.64 1.12
C -0.21 2.20 1.01
O 0.35 1.53 1.82
O -0.62 1.72 -0.21
C -0.38 0.43 -0.54
C 0.21 -0.64 0.04
C 0.06 -1.64 -0.96
C 0.52 -3.06 -0.91
O 1.13 -3.26 0.36
N -0.57 -1.20 -2.02
O -0.85 0.15 -1.75
H -1.67 3.74 1.01
H -0.12 4.20 0.32
H -0.27 4.02 2.08
H 0.68 -0.72 1.00
H -0.34 -3.72 -1.04
H 1.22 -3.24 -1.72
H 1.45 -4.16 0.39

## CC(=O)Oc1cc(N(C)C)no1

1: C1-C2-O4-C5 -179°; C2-O4-C5-C6 -1°; C6-C7-N8-C9 -35° | 0.00
2: C1-C2-O4-C5 -176°; C2-O4-C5-C6 -102°; C6-C7-N8-C9 172° | 6.26
3: C1-C2-O4-C5 -176°; C2-O4-C5-C6 -101°; C6-C7-N8-C9 -173° | 6.76
4: C1-C2-O4-C5 4°; C2-O4-C5-C6 -113°; C6-C7-N8-C9 -173° | 16.09

## CC(=O)Oc1cc(N(C)C)on1

1: C1-C2-O4-C5 -180°; C2-O4-C5-C6 21°; C6-C7-N8-C9 156° | 0.00
2: C1-C2-O4-C5 180°; C2-O4-C5-C6 1°; C6-C7-N8-C9 155° | 0.00
3: C1-C2-O4-C5 178°; C2-O4-C5-C6 -33°; C6-C7-N8-C9 -15° | 0.24
4: C1-C2-O4-C5 8°; C2-O4-C5-C6 -121°; C6-C7-N8-C9 -14° | 13.17
5: C1-C2-O4-C5 11°; C2-O4-C5-C6 -128°; C6-C7-N8-C9 -14° | 13.21